**Vibrations (computed, gas phase, harmonic)**

**COC[C@@H](C)OC(=O)COC(C)=O, C8H14O5**

Harmonic vibrations (cm^-1): 38, 58, 69, 89, 96, 112, 123, 145, 170, 204, 227, 249, 276, 295, 341, 370, 407, 437, 494, 590, 604, 647, 662, 720, 853, 865, 906, 956, 969, 1003, 1017, 1059, 1071, 1094, 1102, 1142, 1157, 1190, 1207, 1241, 1256, 1281, 1297, 1324, 1377, 1388, 1395, 1411, 1417, 1432, 1476, 1481, 1482, 1489, 1494, 1502, 1508, 1512, 1522, 1798, 1804, 2987, 3000, 3044, 3056, 3062, 3066, 3095, 3098, 3133, 3134, 3144, 3153, 3160, 3179
Zero-point energy: 140.4 kcal/mol
Entropy at 298.15 K (vibrations below 60 cm^-1 counted as 60): 509.0 J/(mol K)
Rotational constants (GHz): 0.905, 0.762, 0.532

**ClCBC[C@@H]1CO1, C4H8BClO**

Harmonic vibrations (cm^-1): 55, 92, 116, 160, 228, 332, 371, 526, 650, 672, 755, 817, 846, 892, 919, 957, 1016, 1077, 1086, 1109, 1159, 1170, 1182, 1216, 1265, 1284, 1310, 1414, 1459, 1485, 1534, 2632, 3004, 3063, 3108, 3124, 3131, 3203, 3203
Zero-point energy: 73.8 kcal/mol
Entropy at 298.15 K (vibrations below 60 cm^-1 counted as 60): 374.7 J/(mol K)
Rotational constants (GHz): 4.538, 1.160, 1.112

**O=C=C(Cc1ccc(Cl)cc1)c1cccs1, C13H9ClOS**

Harmonic vibrations (cm^-1): 18, 22, 33, 59, 101, 110, 161, 198, 240, 294, 336, 347, 367, 414, 446, 471, 494, 499, 536, 578, 638, 661, 670, 694, 695, 724, 761, 817, 825, 831, 843, 862, 908, 915, 963, 984, 1011, 1035, 1069, 1101, 1121, 1122, 1196, 1208, 1220, 1253, 1278, 1292, 1318, 1349, 1358, 1421, 1437, 1475, 1495, 1530, 1573, 1622, 1647, 2172, 3031, 3073, 3172, 3185, 3211, 3212, 3214, 3227, 3259
Zero-point energy: 113.5 kcal/mol
Entropy at 298.15 K (vibrations below 60 cm^-1 counted as 60): 507.3 J/(mol K)
Rotational constants (GHz): 0.750, 0.221, 0.194

**CC(=O)N[C@@H]1N[C@@H]1[S@@](C)=O, C5H10N2O2S**

Harmonic vibrations (cm^-1): 36, 51, 87, 115, 132, 198, 210, 238, 277, 353, 396, 406, 485, 563, 585, 615, 677, 700, 718, 829, 864, 949, 961, 983, 1005, 1051, 1060, 1080, 1109, 1123, 1188, 1232, 1282, 1295, 1326, 1338, 1391, 1414, 1456, 1472, 1481, 1498, 1573, 1754, 3047, 3058, 3139, 3144, 3151, 3155, 3166, 3210, 3442, 3541
Zero-point energy: 99.5 kcal/mol
Entropy at 298.15 K (vibrations below 60 cm^-1 counted as 60): 440.2 J/(mol K)
Rotational constants (GHz): 1.944, 0.734, 0.653

**CC(=O)N[C@@H]1N[C@H]1[S@@](C)=O, C5H10N2O2S**

Harmonic vibrations (cm^-1): 14, 54, 60, 79, 99, 167, 212, 247, 268, 338, 365, 380, 410, 494, 538, 621, 635, 699, 742, 885, 905, 949, 967, 980, 1017, 1049, 1056, 1061, 1095, 1139, 1171, 1268, 1276, 1299, 1313, 1334, 1404, 1451, 1456, 1471, 1477, 1495, 1535, 1754, 3044, 3056, 3132, 3150, 3160, 3161, 3165, 3183, 3414, 3650
Zero-point energy: 99.1 kcal/mol
Entropy at 298.15 K (vibrations below 60 cm^-1 counted as 60): 453.3 J/(mol K)
Rotational constants (GHz): 2.809, 0.567, 0.540

**CC(=O)C/C=C\C(=O)COC(C)=O, C9H12O4**

Harmonic vibrations (cm^-1): 15, 32, 50, 55, 79, 90, 109, 113, 116, 211, 237, 299, 324, 336, 397, 427, 446, 517, 563, 597, 608, 664, 705, 746, 844, 859, 863, 922, 964, 1002, 1008, 1040, 1064, 1071, 1077, 1088, 1156, 1189, 1223, 1240, 1274, 1303, 1347, 1393, 1400, 1411, 1415, 1456, 1463, 1474, 1481, 1486, 1488, 1675, 1759, 1779, 1813, 3040, 3046, 3062, 3068, 3072, 3116, 3120, 3144, 3163, 3166, 3183, 3183
Zero-point energy: 124.6 kcal/mol
Entropy at 298.15 K (vibrations below 60 cm^-1 counted as 60): 517.6 J/(mol K)
Rotational constants (GHz): 1.897, 0.302, 0.277